Bond strengths (calculated, gas phase, 298.15 K, some bonds left out, machine-learned potential, ±2 kJ/mol)

COC(=O)CNc1cccc(C2CC2)c1:

| bond | radicals formed | bond dissociation enthalpy (kJ/mol) |
| --- | --- | --- |
| C-O | C[O] + O=[C]CNc1cccc(C2CC2)c1 | 426.0 |
| C-C | CO[C]=O + [CH2]Nc1cccc(C2CC2)c1 | 354.6 |
| C-N | [CH2]C(=O)OC + [NH]c1cccc(C2CC2)c1 | 290.2 |
| C-N | COC(=O)C[NH] + [c]1cccc(C2CC2)c1 | 421.3 |
| C-C | COC(=O)CNc1c[c]ccc1 + [CH]1CC1 | 469.9 |
| C-H | [CH2]OC(=O)CNc1cccc(C2CC2)c1 + [H] | 417.4 |
| C-H | COC(=O)[CH]Nc1cccc(C2CC2)c1 + [H] | 329.5 |
| N-H | COC(=O)C[N]c1cccc(C2CC2)c1 + [H] | 383.3 |
| C-H | COC(=O)CNc1[c]ccc(C2CC2)c1 + [H] | 476.2 |
| C-H | COC(=O)CNc1c[c]cc(C2CC2)c1 + [H] | 470.0 |
| C-H | COC(=O)CNc1cc[c]c(C2CC2)c1 + [H] | 473.3 |
| C-H | COC(=O)CNc1cccc([C]2CC2)c1 + [H] | 410.6 |
| C-H | COC(=O)CNc1cccc(C2[CH]C2)c1 + [H] | 455.1 |
| C-H | COC(=O)CNc1[c]c(C2CC2)ccc1 + [H] | 469.4 |

COC(=O)CNc1cccc(CN)c1:

| bond | radicals formed | bond dissociation enthalpy (kJ/mol) |
| --- | --- | --- |
| C-O | [CH3] + NCc1cccc(NCC([O])=O)c1 | 375.9 |
| C-O | C[O] + NCc1cccc(NC[C]=O)c1 | 424.8 |
| C-C | CO[C]=O + [CH2]Nc1cccc(CN)c1 | 354.1 |
| C-N | [CH2]C(=O)OC + [NH]c1cccc(CN)c1 | 289.3 |
| C-N | COC(=O)C[NH] + NCc1c[c]ccc1 | 421.8 |
| C-C | COC(=O)CNc1c[c]ccc1 + [CH2]N | 397.3 |
| C-N | [CH2]c1cccc(NCC(=O)OC)c1 + [NH2] | 305.8 |
| C-H | [CH2]OC(=O)CNc1cccc(CN)c1 + [H] | 417.5 |
| C-H | COC(=O)[CH]Nc1cccc(CN)c1 + [H] | 328.6 |
| N-H | COC(=O)C[N]c1cccc(CN)c1 + [H] | 383.0 |
| C-H | COC(=O)CNc1[c]ccc(CN)c1 + [H] | 472.8 |
| C-H | COC(=O)CNc1c[c]cc(CN)c1 + [H] | 469.6 |
| C-H | COC(=O)CNc1cc[c]c(CN)c1 + [H] | 475.0 |
| C-H | COC(=O)CNc1cccc([CH]N)c1 + [H] | 336.8 |
| N-H | COC(=O)CNc1cccc(C[NH])c1 + [H] | 419.9 |
| C-H | COC(=O)CNc1[c]c(CN)ccc1 + [H] | 470.9 |

COC(=O)CNc1cccc(CO)c1:

| bond | radicals formed | bond dissociation enthalpy (kJ/mol) |
| --- | --- | --- |
| C-O | C[O] + O=[C]CNc1cccc(CO)c1 | 426.5 |
| C-C | CO[C]=O + [CH2]Nc1cccc(CO)c1 | 355.8 |
| C-N | [CH2]C(=O)OC + [NH]c1cccc(CO)c1 | 291.9 |
| C-N | COC(=O)C[NH] + OCc1c[c]ccc1 | 423.3 |
| C-C | COC(=O)CNc1c[c]ccc1 + [CH2]O | 415.3 |
| C-O | [CH2]c1cccc(NCC(=O)OC)c1 + [OH] | 341.6 |
| C-H | [CH2]OC(=O)CNc1cccc(CO)c1 + [H] | 417.7 |
| C-H | COC(=O)[CH]Nc1cccc(CO)c1 + [H] | 331.4 |
| N-H | COC(=O)C[N]c1cccc(CO)c1 + [H] | 385.3 |
| C-H | COC(=O)CNc1[c]ccc(CO)c1 + [H] | 474.3 |
| C-H | COC(=O)CNc1c[c]cc(CO)c1 + [H] | 470.4 |
| C-H | COC(=O)CNc1cc[c]c(CO)c1 + [H] | 476.2 |
| C-H | COC(=O)CNc1cccc([CH]O)c1 + [H] | 349.9 |
| O-H | COC(=O)CNc1cccc(C[O])c1 + [H] | 438.4 |
| C-H | COC(=O)CNc1[c]c(CO)ccc1 + [H] | 475.0 |